Proton affinities of COC(=O)C1CC(O)CCC1C(C)C (calculated, isolated molecules, 298.15 K, ±2 kJ/mol)

{"ion_formed": "COC(=[OH+])C1CC(O)CCC1C(C)C", "atom": "O", "proton_affinity_kj_per_mol": 860}